Geometry and vibrations, computed (isolated molecules, Å, at the energy minimum)

Br[C@H]1CC[C@@H](C2CCC2)CC1, C10H17Br:

Harmonic vibrations (cm^-1): 51, 67, 122, 133, 189, 195, 304, 322, 323, 391, 402, 464, 487, 519, 638, 698, 790, 792, 799, 837, 892, 911, 915, 937, 940, 963, 979, 1015, 1043, 1050, 1068, 1099, 1116, 1124, 1175, 1175, 1198, 1214, 1222, 1238, 1256, 1263, 1267, 1283, 1292, 1300, 1317, 1331, 1356, 1379, 1387, 1388, 1394, 1418, 1475, 1482, 1487, 1488, 1490, 1501, 1517, 2970, 3010, 3015, 3026, 3030, 3033, 3044, 3049, 3067, 3077, 3080, 3093, 3094, 3111, 3113, 3117, 3130
Zero-point energy: 158.6 kcal/mol
Entropy at 298.15 K (vibrations below 60 cm^-1 counted as 60): 436.4 J/(mol K)
Rotational constants (GHz): 1.908, 0.344, 0.341

28
Br[C@H]1CC[C@@H](C2CCC2)CC1 C10H17Br
Br 3.4550 -0.9921 1.5769
C 1.6540 -1.7765 1.7397
C 0.7052 -0.7607 2.3526
C 0.3876 0.3859 1.4001
C -0.1384 -0.1225 0.0595
C -0.4408 1.0229 -0.8808
C -1.1786 0.7364 -2.2092
C -1.9134 2.0830 -2.0331
C -1.5751 2.0131 -0.5282
C 0.8561 -1.1002 -0.5625
C 1.1769 -2.2547 0.3791
H 1.8181 -2.6133 2.4123
H -0.2193 -1.3002 2.5866
H 1.1106 -0.3908 3.2934
H 1.2929 0.9741 1.2264
H -0.3441 1.0532 1.8596
H -1.0781 -0.6623 0.2442
H 0.4792 1.5794 -1.0858
H -0.5870 0.5836 -3.1094
H -1.8663 -0.1025 -2.0860
H -2.9604 2.1366 -2.3213
H -1.3685 2.8911 -2.5185
H -1.3167 2.9357 -0.0129
H -2.3642 1.5020 0.0267
H 0.4590 -1.4917 -1.5010
H 1.7777 -0.5636 -0.8040
H 0.2666 -2.8382 0.5558
H 1.9121 -2.9276 -0.0603

Br[C@H]1CC[C@H](C2CCC2)CC1, C10H17Br:

Harmonic vibrations (cm^-1): 51, 76, 111, 137, 198, 216, 224, 237, 364, 376, 402, 442, 465, 499, 650, 720, 788, 798, 801, 841, 908, 910, 912, 938, 954, 978, 980, 1013, 1036, 1053, 1077, 1077, 1125, 1132, 1178, 1182, 1206, 1214, 1238, 1241, 1258, 1263, 1270, 1286, 1290, 1292, 1318, 1326, 1336, 1377, 1382, 1383, 1389, 1416, 1482, 1485, 1490, 1491, 1496, 1506, 1517, 2980, 3008, 3012, 3026, 3038, 3039, 3046, 3050, 3067, 3070, 3072, 3081, 3097, 3105, 3110, 3113, 3130
Zero-point energy: 158.5 kcal/mol
Entropy at 298.15 K (vibrations below 60 cm^-1 counted as 60): 439.4 J/(mol K)
Rotational constants (GHz): 3.003, 0.272, 0.257

28
Br[C@H]1CC[C@H](C2CCC2)CC1 C10H17Br
Br 3.9355 2.6729 0.5434
C 2.4640 1.3987 0.7596
C 1.1425 2.1401 0.8041
C -0.0035 1.1424 0.9699
C -0.0030 0.0860 -0.1321
C -1.1303 -0.9056 0.0538
C -1.4262 -1.9258 -1.0703
C -2.9301 -1.7575 -0.7635
C -2.5915 -0.4160 -0.0777
C 1.3511 -0.6161 -0.1886
C 2.5019 0.3753 -0.3579
H 2.6674 0.9238 1.7185
H 1.1470 2.8670 1.6157
H 1.0206 2.6944 -0.1296
H -0.9564 1.6756 0.9784
H 0.0866 0.6409 1.9397
H -0.1607 0.5972 -1.0916
H -1.0023 -1.4321 1.0049
H -0.9927 -2.9207 -0.9934
H -1.1739 -1.5006 -2.0434
H -3.2678 -2.4953 -0.0374
H -3.6228 -1.7411 -1.6014
H -2.6510 0.4131 -0.7850
H -3.1314 -0.1498 0.8285
H 1.3657 -1.3391 -1.0066
H 1.4927 -1.1838 0.7377
H 3.4616 -0.1403 -0.3623
H 2.4070 0.8965 -1.3136

Br[C@H]1CC[C@H](Cc2ccccc2)CC1, C13H17Br:

Harmonic vibrations (cm^-1): 31, 42, 46, 97, 162, 193, 225, 232, 262, 320, 350, 396, 411, 434, 455, 476, 555, 596, 629, 711, 722, 759, 800, 812, 832, 859, 875, 913, 928, 934, 981, 987, 993, 1004, 1019, 1035, 1050, 1076, 1081, 1097, 1121, 1128, 1168, 1173, 1185, 1199, 1231, 1234, 1241, 1283, 1298, 1308, 1331, 1333, 1343, 1356, 1372, 1378, 1388, 1393, 1406, 1484, 1486, 1490, 1492, 1497, 1506, 1533, 1632, 1654, 2996, 3007, 3015, 3025, 3039, 3040, 3067, 3073, 3080, 3083, 3098, 3106, 3167, 3170, 3186, 3194, 3207
Zero-point energy: 169.5 kcal/mol
Entropy at 298.15 K (vibrations below 60 cm^-1 counted as 60): 479.7 J/(mol K)
Rotational constants (GHz): 1.483, 0.173, 0.167

31
Br[C@H]1CC[C@H](Cc2ccccc2)CC1 C13H17Br
Br 3.1948 -3.3201 -2.3461
C 2.5684 -1.7892 -1.2977
C 1.2593 -1.2771 -1.8640
C 0.7651 -0.0890 -1.0398
C 0.6182 -0.4469 0.4362
C 0.1417 0.7475 1.2680
C -1.2302 1.2256 0.8796
C -2.3548 0.4690 1.2150
C -3.6271 0.8707 0.8283
C -3.7962 2.0420 0.0962
C -2.6856 2.8059 -0.2406
C -1.4133 2.3984 0.1497
C 1.9374 -0.9920 0.9754
C 2.4364 -2.1840 0.1596
H 3.3555 -1.0465 -1.4225
H 0.5228 -2.0837 -1.8296
H 1.3857 -0.9972 -2.9093
H 1.4761 0.7401 -1.1312
H -0.1855 0.2654 -1.4403
H -0.1360 -1.2389 0.5185
H 0.8615 1.5630 1.1594
H 0.1418 0.4611 2.3228
H -2.2303 -0.4412 1.7883
H -4.4861 0.2733 1.1002
H -4.7854 2.3572 -0.2037
H -2.8079 3.7194 -0.8056
H -0.5518 2.9984 -0.1150
H 2.6872 -0.1938 0.9518
H 1.8224 -1.2856 2.0207
H 1.7240 -3.0090 0.2350
H 3.3918 -2.5430 0.5406

Br[C@H]1CC[C@@H](Oc2ccccc2)CC1, C12H15BrO:

Harmonic vibrations (cm^-1): 23, 59, 65, 139, 181, 190, 226, 252, 275, 342, 369, 420, 422, 451, 479, 516, 592, 621, 661, 704, 733, 764, 788, 830, 832, 848, 888, 900, 928, 951, 978, 996, 999, 1012, 1017, 1047, 1059, 1090, 1101, 1115, 1133, 1170, 1183, 1196, 1208, 1218, 1272, 1282, 1303, 1326, 1333, 1358, 1360, 1370, 1389, 1393, 1399, 1408, 1478, 1488, 1490, 1492, 1506, 1532, 1635, 1651, 3031, 3034, 3048, 3055, 3060, 3077, 3098, 3099, 3109, 3116, 3183, 3190, 3204, 3212, 3218
Zero-point energy: 154.6 kcal/mol
Entropy at 298.15 K (vibrations below 60 cm^-1 counted as 60): 469.8 J/(mol K)
Rotational constants (GHz): 1.250, 0.210, 0.199

29
Br[C@H]1CC[C@@H](Oc2ccccc2)CC1 C12H15BrO
Br -4.4115 -1.1203 -1.0234
C -3.0876 0.2005 -0.4493
C -2.1876 -0.4029 0.6112
C -1.1510 0.6262 1.0633
C -0.3437 1.1601 -0.1150
O 0.4032 0.1138 -0.7369
C 1.5152 -0.3654 -0.1118
C 2.0905 0.1878 1.0298
C 3.2505 -0.3804 1.5557
C 3.8369 -1.4875 0.9621
C 3.2513 -2.0360 -0.1776
C 2.0991 -1.4830 -0.7113
C -1.2584 1.7157 -1.1938
C -2.2965 0.6892 -1.6465
H -3.6864 1.0082 -0.0292
H -1.6825 -1.2746 0.1923
H -2.7792 -0.7416 1.4604
H -1.6478 1.4731 1.5446
H -0.4895 0.1784 1.8044
H 0.3411 1.9462 0.2124
H 1.6571 1.0478 1.5162
H 3.6907 0.0554 2.4418
H 4.7342 -1.9205 1.3786
H 3.6943 -2.9000 -0.6523
H 1.6337 -1.8961 -1.5947
H -0.6562 2.0400 -2.0421
H -1.7600 2.5987 -0.7896
H -1.7957 -0.1601 -2.1122
H -2.9645 1.1271 -2.3870

C#C[C@H]1CC[C@@H](B(O)O)CC1, C8H13BO2:

Harmonic vibrations (cm^-1): 37, 60, 140, 148, 154, 264, 275, 363, 381, 390, 438, 481, 491, 513, 526, 534, 624, 644, 645, 654, 773, 808, 821, 900, 920, 957, 961, 1009, 1033, 1052, 1069, 1084, 1085, 1107, 1157, 1204, 1210, 1267, 1299, 1314, 1325, 1332, 1357, 1372, 1382, 1400, 1406, 1431, 1490, 1496, 1503, 1512, 2169, 2989, 3009, 3010, 3018, 3026, 3035, 3047, 3086, 3090, 3098, 3464, 3851, 3888
Zero-point energy: 128.1 kcal/mol
Entropy at 298.15 K (vibrations below 60 cm^-1 counted as 60): 428.2 J/(mol K)
Rotational constants (GHz): 1.822, 0.675, 0.657

24
C#C[C@H]1CC[C@@H](B(O)O)CC1 C8H13BO2
C -1.1095 2.2964 -2.9903
C -1.1241 1.4791 -2.1035
C -1.1110 0.4954 -1.0216
C -0.1297 -0.6456 -1.3158
C -0.1260 -1.6674 -0.1845
C 0.2218 -1.0114 1.1577
B 1.7451 -0.5873 1.2438
O 2.6687 -1.3174 0.5585
O 2.2116 0.4481 2.0079
C -0.7636 0.1274 1.4446
C -0.7769 1.1585 0.3203
H -1.1049 3.0119 -3.7741
H -2.1156 0.0655 -0.9445
H -0.3945 -1.1185 -2.2618
H 0.8716 -0.2239 -1.4393
H -1.1172 -2.1270 -0.1180
H 0.5851 -2.4615 -0.4082
H 0.1006 -1.7700 1.9424
H 3.5602 -0.9995 0.7183
H 1.5156 0.9305 2.4538
H -0.5402 0.6178 2.3974
H -1.7704 -0.2860 1.5564
H -1.4998 1.9478 0.5281
H 0.2031 1.6370 0.2324

C#C[C@H]1CC[C@@H](C(=O)O)CC1, C9H12O2:

Harmonic vibrations (cm^-1): 33, 63, 141, 158, 187, 254, 289, 304, 379, 428, 431, 491, 556, 591, 632, 646, 650, 668, 736, 803, 807, 844, 925, 930, 953, 957, 1048, 1058, 1093, 1108, 1126, 1160, 1171, 1216, 1247, 1290, 1310, 1321, 1336, 1351, 1368, 1381, 1388, 1396, 1429, 1485, 1492, 1497, 1508, 1814, 2167, 3023, 3029, 3030, 3042, 3052, 3056, 3093, 3094, 3103, 3106, 3462, 3773
Zero-point energy: 122.2 kcal/mol
Entropy at 298.15 K (vibrations below 60 cm^-1 counted as 60): 419.6 J/(mol K)
Rotational constants (GHz): 2.014, 0.687, 0.659

23
C#C[C@H]1CC[C@@H](C(=O)O)CC1 C9H12O2
C -2.9159 1.5593 -0.1907
C -1.9939 1.2447 0.5205
C -0.8630 0.8496 1.3655
C -0.7124 -0.6779 1.4001
C -0.2813 -1.2351 0.0493
C 1.0248 -0.5738 -0.4129
C 1.4491 -1.1383 -1.7424
O 1.4830 -0.5450 -2.7884
O 1.7919 -2.4431 -1.6435
C 0.8745 0.9407 -0.4754
C 0.4426 1.4940 0.8767
H -3.7295 1.8459 -0.8096
H -1.0695 1.2026 2.3781
H -1.6506 -1.1351 1.7131
H 0.0414 -0.9267 2.1519
H -0.1512 -2.3146 0.1107
H -1.0602 -1.0369 -0.6916
H 1.8067 -0.8398 0.3061
H 2.0300 -2.7255 -2.5354
H 0.1327 1.1919 -1.2351
H 1.8129 1.3975 -0.7893
H 0.3212 2.5755 0.8211
H 1.2168 1.2900 1.6214